**Electron affinities of radicals, calculated (gas phase, 298.15 K, ±0.5 kcal/mol)**

radical: anion | electron affinity (kcal/mol)
- [O]c1cccc(Cl)n1: [O-]c1cccc(Cl)n1 | 70.9